Calculated isomers (gas phase, 298.15 K, from a machine-learned potential, ±1.3 kJ/mol)

**C10H16O3**

isomer: enthalpy above the lowest of these (kJ/mol)
CC(=O)O[C@@H]1CC[C@@H](C(C)=O)CC1: 0.0
CC(=O)O[C@@H]1CC[C@H](C(C)=O)CC1: 0.8

**C12H14F3N3O4S**

CCO[C@H]1C[C@]1(F)/C(=C\c1nnsn1)C(F)(F)OCC(=O)OC: 5.9
CCO[C@H]1C[C@@]1(F)/C(=C/c1nnsn1)C(F)(F)OCC(=O)OC: 12.2
CCO[C@H]1C[C@]1(F)/C(=C/c1nnsn1)C(F)(F)OCC(=O)OC: 12.8
CCO[C@H]1C[C@@]1(F)/C(=C\c1nnsn1)C(F)(F)OCC(=O)OC: 0.0

**C11H11NO4**

CO[C@H]1C(=O)NC(=O)[C@H]1Oc1ccccc1: 12.7
CO[C@H]1C(=O)NC(=O)[C@@H]1Oc1ccccc1: 0.0

**C5H8OS**

O=CC/C=C/CS: 54.6
C=CCOC(C)=S: 64.3
C=CCSC(C)=O: 6.3
C=CCC(=S)OC: 73.7
C=CCCC(=O)S: 11.7
C#CC[C@H](S)CO: 144.8
O=C(S)CC1CC1: 38.6
C=C(C)CC(=O)S: 0.0

**C11H10N6O3S**

N#Cc1cccc(/C=N/c2[nH]nnc2OCS(N)(=O)=O)c1: 0.0
N#Cc1cccc(/C=N\c2[nH]nnc2OCS(N)(=O)=O)c1: 12.1

**C15H21F3O3**

O=C(OC1CCCC1)[C@H]1CC[C@H]2C[C@H](OC(F)(F)F)C[C@H]21: 0.0
O=C(OC1CCCC1)[C@H]1CC[C@H]2C[C@@H](OC(F)(F)F)C[C@@H]21: 38.3
O=C(OC1CCCC1)[C@H]1CC[C@H]2C[C@H](OC(F)(F)F)C[C@@H]21: 36.5
O=C(OC1CCCC1)[C@H]1CC[C@H]2C[C@@H](OC(F)(F)F)C[C@H]21: 2.1